Calculated bond lengths and angles (gas phase, atoms numbered as in the SMILES, hydrogens last)

O=C(N[C@H]1C[C@H]2NCN[C@@H]3CCC[C@@]32C1)n1cccn1

bond: length (Å)
O1=C2: 1.216
C2-N3: 1.337
N3-C4: 1.456
C4-C5: 1.549
C5-C6: 1.533
C6-N7: 1.455
N7-C8: 1.464
C8-N9: 1.459
N9-C10: 1.456
C10-C11: 1.539
C11-C12: 1.530
C12-C13: 1.527
C13-C14: 1.535
C14-C15: 1.531
C2-N16: 1.422
N16:C17: 1.359
C17:C18: 1.371
C18:C19: 1.414
C19:N20: 1.323
C15-C4: 1.535
N20:N16: 1.354
C14-C6: 1.545
C14-C10: 1.556

angle: value (degrees)
O1-C2-N3: 127.4
O1-C2-N16: 119.7
N3-C2-N16: 112.9
C2-N3-C4: 123.0
N3-C4-C5: 114.4
N3-C4-C15: 113.7
C5-C4-C15: 105.6
C4-C5-C6: 106.6
C5-C6-N7: 110.2
C5-C6-C14: 105.0
N7-C6-C14: 111.8
C6-N7-C8: 113.3
N7-C8-N9: 115.8
C8-N9-C10: 113.0

O=C(N[C@H]1C[C@H]2OCCC[C@@H]2S1)c1ccccc1

bond: length (Å)
O1=C2: 1.221
C2-N3: 1.360
N3-C4: 1.442
C4-C5: 1.533
C5-C6: 1.509
C6-O7: 1.407
O7-C8: 1.425
C8-C9: 1.523
C9-C10: 1.532
C10-C11: 1.516
C11-S12: 1.812
C2-C13: 1.496
C13:C14: 1.394
C14:C15: 1.388
C15:C16: 1.392
C16:C17: 1.390
C17:C18: 1.390
S12-C4: 1.842
C18:C13: 1.395
C11-C6: 1.523

angle: value (degrees)
O1-C2-N3: 122.0
O1-C2-C13: 122.1
N3-C2-C13: 116.0
C2-N3-C4: 120.7
N3-C4-C5: 114.8
N3-C4-S12: 109.4
C5-C4-S12: 107.0
C4-C5-C6: 105.3
C5-C6-O7: 113.2
C5-C6-C11: 105.8
O7-C6-C11: 110.7
C6-O7-C8: 109.7
O7-C8-C9: 112.4
C8-C9-C10: 111.3

O=C(N[C@H]1C[C@H]2SCC[C@H]3CNCC[C@]32O1)[C@@H]1CC[C@H](Cl)CC1

bond: length (Å)
O1=C2: 1.215
C2-N3: 1.371
N3-C4: 1.432
C4-C5: 1.541
C5-C6: 1.515
C6-S7: 1.794
S7-C8: 1.816
C8-C9: 1.527
C9-C10: 1.536
C10-C11: 1.533
C11-N12: 1.458
N12-C13: 1.458
C13-C14: 1.529
C14-C15: 1.531
C15-O16: 1.436
C2-C17: 1.519
C17-C18: 1.524
C18-C19: 1.524
C19-C20: 1.520
C20-Cl21: 1.804
C20-C22: 1.520
C22-C23: 1.524
O16-C4: 1.438
C23-C17: 1.535
C15-C6: 1.527
C15-C10: 1.525

angle: value (degrees)
O1-C2-N3: 122.7
O1-C2-C17: 123.0
N3-C2-C17: 114.2
C2-N3-C4: 122.6
N3-C4-C5: 113.0
N3-C4-O16: 111.8
C5-C4-O16: 106.6
C4-C5-C6: 101.1
C5-C6-S7: 119.2
C5-C6-C15: 102.0
S7-C6-C15: 113.7
C6-S7-C8: 93.3
S7-C8-C9: 113.9
C8-C9-C10: 115.1

O=C(N[C@H]1C[C@H]2SCC[C@@H]3CNCC[C@]32O1)[C@@H]1CC[C@H](Cl)CC1

bond: length (Å)
O1=C2: 1.216
C2-N3: 1.372
N3-C4: 1.431
C4-C5: 1.545
C5-C6: 1.512
C6-S7: 1.791
S7-C8: 1.848
C8-C9: 1.544
C9-C10: 1.519
C10-C11: 1.527
C11-N12: 1.471
N12-C13: 1.462
C13-C14: 1.557
C14-C15: 1.530
C15-O16: 1.443
C2-C17: 1.516
C17-C18: 1.530
C18-C19: 1.524
C19-C20: 1.520
C20-Cl21: 1.808
C20-C22: 1.520
C22-C23: 1.523
O16-C4: 1.448
C23-C17: 1.534
C15-C6: 1.519
C15-C10: 1.527

angle: value (degrees)
O1-C2-N3: 122.4
O1-C2-C17: 122.3
N3-C2-C17: 115.3
C2-N3-C4: 121.1
N3-C4-C5: 112.4
N3-C4-O16: 112.1
C5-C4-O16: 107.0
C4-C5-C6: 98.5
C5-C6-S7: 126.1
C5-C6-C15: 101.6
S7-C6-C15: 112.8
C6-S7-C8: 93.6
S7-C8-C9: 115.3
C8-C9-C10: 111.2

O=C(N[C@H]1C[C@H]2SCC[C@@H]3CNCC[C@@]32O1)[C@@H]1CC[C@@H](Cl)CC1

bond: length (Å)
O1=C2: 1.222
C2-N3: 1.354
N3-C4: 1.445
C4-C5: 1.532
C5-C6: 1.542
C6-S7: 1.813
S7-C8: 1.801
C8-C9: 1.526
C9-C10: 1.542
C10-C11: 1.537
C11-N12: 1.455
N12-C13: 1.455
C13-C14: 1.528
C14-C15: 1.531
C15-O16: 1.436
C2-C17: 1.515
C17-C18: 1.527
C18-C19: 1.526
C19-C20: 1.517
C20-Cl21: 1.796
C20-C22: 1.517
C22-C23: 1.526
O16-C4: 1.411
C23-C17: 1.533
C15-C6: 1.552
C15-C10: 1.525

angle: value (degrees)
O1-C2-N3: 121.4
O1-C2-C17: 122.5
N3-C2-C17: 116.0
C2-N3-C4: 120.9
N3-C4-C5: 114.4
N3-C4-O16: 105.1
C5-C4-O16: 106.3
C4-C5-C6: 105.0
C5-C6-S7: 113.2
C5-C6-C15: 103.8
S7-C6-C15: 114.6
C6-S7-C8: 96.5
S7-C8-C9: 111.7
C8-C9-C10: 115.3